## Conformers (computed, isolated molecules, atoms numbered as in the SMILES, hydrogens last, ±0.1 kcal/mol)

### C#C/C=C\[C@@H](O)OC(C)=O

conformer: shape, ΔE (kcal/mol)
- 1: C3-C4-C5-O6 136°; C4-C5-O6-H15 -172°; C4-C5-O7-C8 175°; C5-O7-C8-C9 -178°; hydrogen bond O6-H···O10 2.16 Å, 0.00
- 2: C3-C4-C5-O6 144°; C4-C5-O6-H15 -172°; C4-C5-O7-C8 174°; C5-O7-C8-C9 -176°; hydrogen bond O6-H···O10 2.16 Å, 0.03
- 3: C3-C4-C5-O6 138°; C4-C5-O6-H15 -172°; C4-C5-O7-C8 175°; C5-O7-C8-C9 -177°; hydrogen bond O6-H···O10 2.14 Å, 0.27
- 4: C3-C4-C5-O6 123°; C4-C5-O6-H15 58°; C4-C5-O7-C8 -70°; C5-O7-C8-C9 180°; hydrogen bond O6-H···O10 2.07 Å, 1.63

### C#C/C=C/[C@@H](O)Oc1ccccc1

- 1: C3-C4-C5-O6 -125°; C4-C5-O6-H18 54°; C4-C5-O7-C8 162°; C5-O7-C8-C9 -166°, 0.00
- 2: C3-C4-C5-O6 16°; C4-C5-O6-H18 60°; C4-C5-O7-C8 162°; C5-O7-C8-C9 11°, 0.19
- 3: C3-C4-C5-O6 109°; C4-C5-O6-H18 56°; C4-C5-O7-C8 162°; C5-O7-C8-C9 -165°, 0.96
- 4: C3-C4-C5-O6 -120°; C4-C5-O6-H18 52°; C4-C5-O7-C8 91°; C5-O7-C8-C9 -21°, 1.90
- 5: C3-C4-C5-O6 122°; C4-C5-O6-H18 177°; C4-C5-O7-C8 170°; C5-O7-C8-C9 175°, 2.37

### C#C/C=C\[C@@H](O)Oc1ccccc1

- 1: C3-C4-C5-O6 109°; C4-C5-O6-H18 56°; C4-C5-O7-C8 163°; C5-O7-C8-C9 15°, 0.00
- 2: C3-C4-C5-O6 -27°; C4-C5-O6-H18 48°; C4-C5-O7-C8 159°; C5-O7-C8-C9 14°, 0.65
- 3: C3-C4-C5-O6 117°; C4-C5-O6-H18 174°; C4-C5-O7-C8 86°; C5-O7-C8-C9 -8°, 0.83
- 4: C3-C4-C5-O6 121°; C4-C5-O6-H18 -178°; C4-C5-O7-C8 171°; C5-O7-C8-C9 172°, 1.16
- 5: C3-C4-C5-O6 133°; C4-C5-O6-H18 -171°; C4-C5-O7-C8 170°; C5-O7-C8-C9 102°, 1.57

### C#C/C=C/[C@@H](O)c1ccccc1

- 1: C3-C4-C5-O6 -3°; C4-C5-O6-H17 169°; C4-C5-C7-C8 117°, 0.00
- 2: C3-C4-C5-O6 119°; C4-C5-O6-H17 -52°; C4-C5-C7-C8 83°, 0.45
- 3: C3-C4-C5-O6 -137°; C4-C5-O6-H17 -180°; C4-C5-C7-C8 -73°, 0.62
- 4: C3-C4-C5-O6 -120°; C4-C5-O6-H17 -45°; C4-C5-C7-C8 85°, 1.89

### C#C/C=C/[C@@H](O)c1ccncc1

- 1: C3-C4-C5-O6 120°; C4-C5-O6-H17 -54°; C4-C5-C7-C8 63°, 0.00
- 2: C3-C4-C5-O6 -133°; C4-C5-O6-H17 -174°; C4-C5-C7-C8 96°, 0.82
- 3: C3-C4-C5-O6 -10°; C4-C5-O6-H17 -61°; C4-C5-C7-C8 79°, 0.92
- 4: C3-C4-C5-O6 125°; C4-C5-O6-H17 176°; C4-C5-C7-C8 92°, 0.93
- 5: C3-C4-C5-O6 -117°; C4-C5-O6-H17 -45°; C4-C5-C7-C8 83°, 1.77

### C#C/C=C\[C@@H](O)c1ccncc1

- 1: C3-C4-C5-O6 130°; C4-C5-O6-H17 -60°; C4-C5-C7-C8 68°, 0.00
- 2: C3-C4-C5-O6 139°; C4-C5-O6-H17 -179°; C4-C5-C7-C8 -92°, 0.51
- 3: C3-C4-C5-O6 -55°; C4-C5-O6-H17 59°; C4-C5-C7-C8 32°, 2.36
- 4: C3-C4-C5-O6 -26°; C4-C5-O6-H17 172°; C4-C5-C7-C8 105°, 4.50